Bonds broken and formed (computed, isolated molecules, 298.15 K, bond dissociation enthalpies in kcal/mol, ±0.7 kcal/mol)

CC(=O)Oc1c[nH]c2cc(C(F)(F)F)ccc12 + chloromethane, CCl → methane, C + O=C(CCl)Oc1c[nH]c2cc(C(F)(F)F)ccc12; broken H-C in CC(=O)Oc1c[nH]c2cc(C(F)(F)F)ccc12 98.0, C-Cl in chloromethane, CCl 83.6; formed H-C in methane, C 104.7, C-Cl in O=C(CCl)Oc1c[nH]c2cc(C(F)(F)F)ccc12 75.3; ΔH 181.6 - 180.0 = 1.6 kcal/mol